## Conformers (calculated, gas phase, atoms numbered as in the SMILES, hydrogens last, ±0.1 kcal/mol)

### O[C@H](c1nccnn1)[C@@]12CCCC[C@@H]1NCCC2

conformer: shape | relative energy (kcal/mol)
- 1: H19-O1-C2-C3 160°; O1-C2-C3-N4 -49°; O1-C2-C9-C10 -177°; C2 on C9 equatorial; C18 on C9 axial; N15 on C14 equatorial; C2 on C9 axial; C10 on C9 equatorial; C13 on C14 axial; hydrogen bond O1-H···N15 1.84 Å | 0.00
- 2: H19-O1-C2-C3 22°; O1-C2-C3-N4 -25°; O1-C2-C9-C10 -56°; C2 on C9 equatorial; C18 on C9 axial; N15 on C14 equatorial; C2 on C9 axial; C10 on C9 equatorial; C13 on C14 axial; hydrogen bond O1-H···N4 1.99 Å | 2.96
- 3: H19-O1-C2-C3 145°; O1-C2-C3-N4 -47°; O1-C2-C9-C10 -167°; hydrogen bond O1-H···N15 1.83 Å | 4.41
- 4: H19-O1-C2-C3 26°; O1-C2-C3-N4 152°; O1-C2-C9-C10 67°; hydrogen bond O1-H···N8 2.05 Å | 4.68
- 5: H19-O1-C2-C3 30°; O1-C2-C3-N4 -29°; O1-C2-C9-C10 69°; hydrogen bond O1-H···N4 2.08 Å | 4.90

### O[C@H](c1ncco1)C1CCCCC1

- 1: H14-O1-C2-C3 2°; O1-C2-C3-N4 -3°; O1-C2-C8-C9 -60°; C2 on C8 equatorial; hydrogen bond O1-H···N4 2.12 Å | 0.00
- 2: H14-O1-C2-C3 1°; O1-C2-C3-N4 -5°; O1-C2-C8-C9 70°; C2 on C8 equatorial; hydrogen bond O1-H···N4 2.10 Å | 0.76
- 3: H14-O1-C2-C3 35°; O1-C2-C3-N4 -38°; O1-C2-C8-C9 178°; C2 on C8 equatorial | 0.95
- 4: H14-O1-C2-C3 62°; O1-C2-C3-N4 122°; O1-C2-C8-C9 178°; C2 on C8 equatorial | 1.99
- 5: H14-O1-C2-C3 52°; O1-C2-C3-N4 146°; O1-C2-C8-C9 66°; C2 on C8 equatorial | 2.60

### O[C@H](c1nccs1)c1nccc2cnc(/C=C/F)nc12

- 1: H21-O1-C2-C3 103°; O1-C2-C3-N4 -96°; O1-C2-C8-N9 12°; N14-C15-C16-C17 0°; hydrogen bond O1-H···N9 2.01 Å | 0.00
- 2: H21-O1-C2-C3 114°; O1-C2-C3-N4 126°; O1-C2-C8-N9 11°; N14-C15-C16-C17 170°; hydrogen bond O1-H···N9 1.97 Å | 0.10
- 3: H21-O1-C2-C3 107°; O1-C2-C3-N4 -91°; O1-C2-C8-N9 8°; N14-C15-C16-C17 172°; hydrogen bond O1-H···N9 2.00 Å | 0.30
- 4: H21-O1-C2-C3 111°; O1-C2-C3-N4 104°; O1-C2-C8-N9 11°; N14-C15-C16-C17 0°; hydrogen bond O1-H···N9 1.98 Å | 0.94

### O[C@H](c1ncnc2nnccc12)[C@H]1C[C@H]2[C@H]3C[C@@H]3CCN[C@H]21

- 1: H23-O1-C2-C3 82°; O1-C2-C3-N4 -118°; O1-C2-C13-C14 -49°; hydrogen bond O1-H···N21 1.87 Å | 0.00
- 2: H23-O1-C2-C3 81°; O1-C2-C3-N4 -122°; O1-C2-C13-C14 -49°; hydrogen bond O1-H···N21 1.86 Å | 0.02
- 3: H23-O1-C2-C3 86°; O1-C2-C3-N4 -43°; O1-C2-C13-C14 -51°; hydrogen bond O1-H···N21 1.89 Å; hydrogen bond N21-H···N4 2.18 Å | 1.16
- 4: H23-O1-C2-C3 85°; O1-C2-C3-N4 -48°; O1-C2-C13-C14 -51°; hydrogen bond O1-H···N21 1.88 Å; hydrogen bond N21-H···N4 2.15 Å | 1.17
- 5: H23-O1-C2-C3 33°; O1-C2-C3-N4 -33°; O1-C2-C13-C14 -167°; hydrogen bond O1-H···N4 2.13 Å | 1.63